Isomers (calculated, gas phase, 298.15 K, machine-learned potential, ±0.3 kcal/mol)

C11H9F3O2:

isomer	ΔH relative to the lowest isomer listed (kcal/mol)
O=C(/C=C\[C@H](O)C(F)(F)F)c1ccccc1	0.0
O=C(/C=C/[C@H](O)C(F)(F)F)c1ccccc1	0.5

C14H17N3O:

isomer	ΔH relative to the lowest isomer listed (kcal/mol)
C[C@H]1CC[C@@H](C#N)C[C@H]1C(=O)Nc1ccccn1	2.9
C[C@H]1CC[C@H](C#N)C[C@@H]1C(=O)Nc1ccccn1	0.9
C[C@H]1CC[C@H](C#N)C[C@H]1C(=O)Nc1ccccn1	1.6
C[C@H]1CC[C@@H](C#N)C[C@@H]1C(=O)Nc1ccccn1	0.0

C4HBrN2O:

isomer	ΔH relative to the lowest isomer listed (kcal/mol)
N#Cc1cc(Br)no1	24.7
N#Cc1coc(Br)n1	0.0
N#Cc1nc(Br)co1	2.8

C4H4ClF3O:

isomer	ΔH relative to the lowest isomer listed (kcal/mol)
C/C(Cl)=C/OC(F)(F)F	0.0
FC(F)(F)OC/C=C\Cl	2.6
FC(F)(F)[C@H]1O[C@@H]1CCl	13.7
FC(F)(F)O[C@H]1C[C@@H]1Cl	10.7